**Enthalpies of isomers, computed (gas phase, 298.15 K)**

C13H20BrN2O2P (±1.2 kJ/mol):

isomer: relative enthalpy (kJ/mol)
- CC[C@@H](C)[P@@](CC#N)[C@@]12C[C@H]1CO[C@@H](Br)[C@@H]2C(N)=O: 147
- CC[C@@H](C)[P@](CC#N)[C@@]12C[C@@H]1CO[C@H](Br)[C@H]2C(N)=O: 0
- CC[C@@H](C)[P@](CC#N)[C@@]12C[C@@H]1CO[C@@H](Br)[C@@H]2C(N)=O: 2
- CC[C@@H](C)[P@@](CC#N)[C@]12C[C@H]1CO[C@H](Br)[C@@H]2C(N)=O: 9

C15H21N (±3 kJ/mol):

- Cc1ccc([C@@H]2CCC=C[C@H]2N(C)C)cc1: 0
- c1ccc2c(c1)C[C@@H]2CC[C@@H]1CCCCN1: 24
- CN(C)c1ccc(/C=C/C2CCCC2)cc1: 9

C4H14BN5O7S2 (±1.2 kJ/mol):

- N[C@@H]1[C@@H](S(N)(=O)=O)C[C@](NO)(S(N)(=O)=O)N1B(O)O: 4
- N[C@@H]1[C@H](S(N)(=O)=O)C[C@@](NO)(S(N)(=O)=O)N1B(O)O: 14
- N[C@@H]1[C@H](S(N)(=O)=O)C[C@](NO)(S(N)(=O)=O)N1B(O)O: 0
- N[C@@H]1[C@@H](S(N)(=O)=O)C[C@@](NO)(S(N)(=O)=O)N1B(O)O: 32

C15H15NO (±1.1 kJ/mol):

- CO/C=C\c1cccc(-c2ccc(N)cc2)c1: 3
- CO/C=C/c1cccc(-c2ccc(N)cc2)c1: 0

C11H14 (±0.9 kJ/mol):

- C#CC/C=C/C=C\C=C/CC: 11
- C#CC/C=C/C=C/C=C/CC: 0
- C#CC/C=C/C=C/C=C\CC: 5
- C#CC/C=C/C=C\C=C\CC: 5

C8H11B2N7O5S2 (±1.4 kJ/mol):

- OCC[C@@H](Sc1nncc(/C=N\c2nnns2)n1)B(O)OB(O)O: 18
- OCC[C@@H](Sc1nncc(/C=N/c2nnns2)n1)B(O)OB(O)O: 0

C14H21NSSi (±3 kJ/mol):

- CC(C)(C)C[Si](C)(C)c1ccc2scnc2c1: 0
- CC(C)(C[Si](C)(C)C)c1cccc2sncc12: 15
- C=C[C@@H](S/C=C/[Si](C)(C)C)c1ccc(N)cc1: 135

C9H13NO2 (±2 kJ/mol):

- C=C(C)[C@@](N)(O)Cc1ccco1: 111
- N[C@@](O)(CCO)c1ccccc1: 10
- C[C@@](N)(O)COc1ccccc1: 27
- N[C@@](O)(CO)Cc1ccccc1: 0
- COc1ccc([C@@](C)(N)O)cc1: 39